## Electron affinities of radicals, computed (isolated molecules, 298.15 K, ±2 kJ/mol)

| radical | anion | electron affinity (kJ/mol) |
| --- | --- | --- |
| COP([O])(=O)OP(=O)(O)O | COP(=O)([O-])OP(=O)(O)O | 523 |
| COP(=O)(O)OP([O])(=O)O | COP(=O)(O)OP(=O)([O-])O | 518 |
| COc1ccc(COP([O])(=O)OP(=O)(O)O)cc1 | COc1ccc(COP(=O)([O-])OP(=O)(O)O)cc1 | 530 |
| COc1ccc(COP(=O)(O)OP([O])(=O)O)cc1 | COc1ccc(COP(=O)(O)OP(=O)([O-])O)cc1 | 491 |
| CS(=O)[CH]OP(=O)(O)OP(=O)(O)O | CS(=O)[CH-]OP(=O)(O)OP(=O)(O)O | 263 |
| CS(=O)COP([O])(=O)OP(=O)(O)O | CS(=O)COP(=O)([O-])OP(=O)(O)O | 533 |
| CS(=O)COP(=O)(O)OP([O])(=O)O | CS(=O)COP(=O)(O)OP(=O)([O-])O | 512 |
| CSCOP([O])(=O)OP(=O)(O)O | CSCOP(=O)([O-])OP(=O)(O)O | 533 |
| CSCOP(=O)(O)OP([O])(=O)O | CSCOP(=O)(O)OP(=O)([O-])O | 483 |
| C[Si](C)(C)COP([O])(=O)OP(=O)(O)O | C[Si](C)(C)COP(=O)([O-])OP(=O)(O)O | 521 |
| C[Si](C)(C)COP(=O)(O)OP([O])(=O)O | C[Si](C)(C)COP(=O)(O)OP(=O)([O-])O | 507 |
| N#CCCOP([O])(=O)OP(=O)(O)O | N#CCCOP(=O)([O-])OP(=O)(O)O | 551 |
| N#CCCOP(=O)(O)OP([O])(=O)O | N#CCCOP(=O)(O)OP(=O)([O-])O | 533 |